# Geometry and vibrations of CP(C)[C@@]1(CO)CCCC[C@@H]1C(=O)N[C@H](N)n1nccc1CO, C15H27N4O3P, computed (gas phase, Å, at the energy minimum)

50
CP(C)[C@@]1(CO)CCCC[C@@H]1C(=O)N[C@H](N)n1nccc1CO
N 0.9478 0.3489 0.7098
C -2.0291 -0.5034 -2.3504
C 3.2539 0.7164 3.8397
H -4.1632 1.1876 -1.4142
C 0.0545 0.4181 -0.3012
H 0.2976 -3.7313 -0.8964
H -3.5978 1.1590 1.5829
C -4.2445 0.7428 -0.4215
C -1.3947 0.2126 0.0832
H -2.1502 -3.2249 -2.6937
H -3.5632 -3.4247 -1.6353
C -3.6801 -0.6728 -0.4334
C 2.3232 0.7017 0.4632
C 4.3698 1.4067 3.3384
H -1.8798 2.1636 -0.7214
C 4.9850 2.0842 0.8828
N 2.3951 0.4074 2.8745
H -4.2591 -1.3025 -1.1117
H 5.7580 2.7052 1.3285
H 3.0453 -1.1698 0.1609
O -2.0198 0.8554 -2.7468
H 0.2353 -2.3066 -1.9461
H 0.6932 0.1153 1.6578
H -1.4158 -0.2356 1.0842
H -2.2155 -4.5470 -1.5198
H -3.7971 -1.1000 0.5690
H -1.1254 1.1576 -2.5443
H 3.0330 0.4307 4.8535
H 2.3428 1.6318 -0.1040
H 0.7282 -2.1573 -0.2456
H -1.4353 2.1656 0.9828
C -2.0012 1.6285 0.2179
H 4.9486 0.4991 -0.2141
C 4.1480 1.5142 1.9823
N 3.0897 -0.2657 -0.2964
H -2.8766 -0.9649 -2.8576
C -2.1919 -0.7522 -0.8388
H 5.2222 1.7764 3.8791
O 5.6393 1.0933 0.1187
H -3.8699 2.6042 0.6201
C 0.0575 -2.6679 -0.9333
H -5.3025 0.7068 -0.1574
C -3.4766 1.5876 0.5828
C -2.4792 -3.5040 -1.6929
N 2.9494 0.9141 1.7524
H -1.1230 -0.9876 -2.7175
O 0.4267 0.7102 -1.4379
H 2.6628 -0.3539 -1.2123
P -1.6870 -2.5040 -0.3662
H 4.3715 2.7312 0.2456

Frequencies (harmonic, cm-1): 19, 30, 45, 59, 73, 83, 110, 111, 136, 149, 154, 160, 171, 186, 194, 200, 216, 226, 238, 253, 267, 282, 308, 325, 330, 338, 349, 389, 397, 405, 432, 444, 476, 502, 516, 557, 602, 632, 660, 661, 686, 695, 720, 723, 751, 759, 777, 804, 813, 815, 829, 858, 869, 887, 890, 896, 912, 931, 939, 956, 966, 973, 983, 986, 1021, 1053, 1062, 1072, 1083, 1085, 1090, 1104, 1114, 1129, 1149, 1178, 1186, 1211, 1225, 1236, 1242, 1252, 1280, 1301, 1306, 1319, 1326, 1331, 1335, 1347, 1367, 1374, 1378, 1383, 1390, 1399, 1407, 1422, 1438, 1447, 1449, 1465, 1470, 1479, 1485, 1487, 1488, 1489, 1494, 1506, 1508, 1512, 1514, 1538, 1589, 1647, 1696, 2996, 2999, 3004, 3015, 3032, 3035, 3038, 3043, 3044, 3068, 3077, 3089, 3092, 3097, 3114, 3118, 3119, 3121, 3133, 3136, 3254, 3274, 3480, 3570, 3586, 3633, 3729
Zero-point energy: 11.708 eV
Entropy at 298.15 K (vibrations below 60 cm^-1 counted as 60): 677.7 J/(mol K)
Rotational constants (GHz): 0.441, 0.126, 0.120